Calculated reaction enthalpies from bond strengths (isolated molecules, 298.15 K, bond dissociation enthalpies in kcal/mol, ±0.6 kcal/mol)

O=C(C(=O)C1CC1)c1ccncc1 + N -> NC(=O)C(=O)C1CC1 + c1ccncc1; broken C-C in O=C(C(=O)C1CC1)c1ccncc1 94.1, N-H in N 107.2; formed C-N in NC(=O)C(=O)C1CC1 101.5, C-H in c1ccncc1 111.9; ΔH 201.3 - 213.4 = -12.1 kcal/mol